**Bonds broken and formed, computed (gas phase, 298.15 K, bond dissociation enthalpies in kJ/mol, ±2 kJ/mol)**

CN(CS(C)(=O)=O)C(=O)CCl + chloromethane, CCl → methane, C + CN(C(=O)CCl)C(Cl)S(C)(=O)=O
Broken: H-C in CN(CS(C)(=O)=O)C(=O)CCl 406.7, C-Cl in chloromethane, CCl 349.7
Formed: H-C in methane, C 438.0, C-Cl in CN(C(=O)CCl)C(Cl)S(C)(=O)=O 318.3
ΔH = 756.4 - 756.3 = 0.1 kJ/mol

CN(CS(C)(=O)=O)C(=O)CN + methane, C → CN(C)C(=O)CN + dimethyl sulfone, CS(C)(=O)=O
Broken: N-C in CN(CS(C)(=O)=O)C(=O)CN 390.1, C-H in methane, C 438.0
Formed: N-C in CN(C)C(=O)CN 368.9, C-H in dimethyl sulfone, CS(C)(=O)=O 437.7
ΔH = 828.1 - 806.6 = 21.5 kJ/mol